Computed geometry (gas phase, Å, at the energy minimum):

14
C4H7NO2
C 0.865 -0.753 0.985
H 0.331 -0.688 -1.653
C -0.684 1.115 0.209
C -0.478 -0.399 0.384
O -0.585 2.076 0.928
H 1.876 0.867 0.645
C -0.612 -0.466 -1.157
H -1.293 -0.882 0.922
H 0.844 -0.551 2.058
N -0.929 0.968 -1.127
H -0.922 1.662 -1.856
H 1.077 -1.811 0.844
H -1.416 -1.087 -1.543
O 1.924 -0.049 0.359

Structure: O=C1NC[C@H]1CO

21
C9H9NO2
C -0.196 -1.569 0.411
C 0.507 0.656 0.054
C -1.019 2.472 -0.292
O -1.712 -1.707 -1.652
H -0.844 -1.198 1.208
H 2.102 3.623 0.324
H 2.537 1.182 0.460
H -2.018 2.819 -0.513
C -0.780 1.100 -0.228
H 1.379 -3.101 0.401
H 0.066 -3.468 1.567
C 0.317 -3.009 0.614
C 1.548 1.561 0.247
C -0.991 -2.147 -0.797
N -0.555 -3.404 -0.493
H -0.722 -4.288 -0.943
H -0.190 4.445 -0.148
O 0.844 -0.672 0.142
H -1.573 0.399 -0.441
C 0.007 3.385 -0.093
C 1.294 2.922 0.171

Structure: O=C1NC[C@H]1Oc1ccccc1

11
C3H5NOS
C 0.887 -0.613 0.185
N -0.206 -0.991 0.911
H -0.275 -1.506 1.772
S 0.464 2.032 -0.608
H -1.956 -0.670 -0.295
H -1.555 0.683 0.807
C 0.021 0.289 -0.714
C -1.156 -0.129 0.203
H 1.778 1.826 -0.767
H -0.060 -0.051 -1.742
O 2.058 -0.870 0.249

Structure: O=C1NC[C@H]1S

12
C3H4N2O3
H -1.486 -0.886 1.188
C -0.581 -0.830 0.589
H -0.705 1.425 0.664
C -0.320 0.234 -1.212
H 0.205 -1.464 0.988
O 1.583 2.026 0.950
O 2.111 -0.023 0.456
O -0.138 0.793 -2.251
H -1.068 -1.779 -1.412
C -0.110 0.603 0.289
N 1.312 0.889 0.602
N -0.803 -0.988 -0.851

Structure: O=C1NC[C@H]1[N+](=O)[O-]

13
C3H7NOSi
H -1.381 0.972 1.525
N -0.560 -1.001 1.325
H -0.512 -1.598 2.133
H 1.082 0.135 -2.647
H 2.227 0.169 -0.516
H 1.172 2.161 -1.348
Si 1.078 0.689 -1.283
C -0.558 -1.293 -0.012
C -0.501 0.449 1.157
H 0.403 0.902 1.565
C -0.487 0.200 -0.379
O -0.583 -2.327 -0.623
H -1.381 0.543 -0.896

Structure: O=C1NC[C@H]1[SiH3]

22
C9H8N2O3
O 1.375 1.608 2.701
H -1.759 -1.232 -0.131
N 0.830 -0.388 -3.825
C -0.836 -0.829 -0.525
H 2.024 0.678 0.488
C -1.544 0.106 2.348
C 0.109 -0.275 0.340
H -1.304 1.977 3.607
H 2.450 0.601 -1.971
O 1.892 0.060 -4.229
N -0.925 1.231 3.049
C 1.541 0.204 -1.548
H 0.277 -1.146 2.294
C -0.608 -0.871 -1.893
H -1.327 -1.292 -2.578
H -1.998 -0.632 3.006
C 0.581 -0.352 -2.379
C -0.127 -0.250 1.821
C 0.336 1.019 2.573
H -2.244 0.407 1.571
O -0.042 -0.864 -4.538
C 1.298 0.239 -0.181

Structure: O=C1NC[C@H]1c1ccc([N+](=O)[O-])cc1